Bonds broken and formed, computed (isolated molecules, 298.15 K, bond dissociation enthalpies in kJ/mol, ±2 kJ/mol)

C#CCCC(C)C(C)C + OO → C#CCO + CC(C)C(C)CO
Broken: C-C in C#CCCC(C)C(C)C 326.7, O-O in OO 209.5
Formed: C-O in C#CCO 337.1, C-O in CC(C)C(C)CO 392.0
ΔH = 536.2 - 729.1 = -192.9 kJ/mol

CC(=O)NC1=CC1Cc1ccccc1 + S → SCc1ccccc1 + CC(=O)NC1=CC1
Broken: C-C in CC(=O)NC1=CC1Cc1ccccc1 318.8, S-H in S 380.5
Formed: C-S in SCc1ccccc1 260.7, C-H in CC(=O)NC1=CC1 405.5
ΔH = 699.3 - 666.2 = 33.1 kJ/mol

O=C(O)c1ccnc(C(=O)O)n1 + [H][H] → O + O=Cc1ccnc(C(=O)O)n1
Broken: O-C in O=C(O)c1ccnc(C(=O)O)n1 476.3, H-H in [H][H] 435.4
Formed: O-H in O 496.4, C-H in O=Cc1ccnc(C(=O)O)n1 395.5
ΔH = 911.7 - 891.9 = 19.8 kJ/mol

Cc1cccc(C)c1C=O + S → O=CS + Cc1cccc(C)c1
Broken: C-C in Cc1cccc(C)c1C=O 400.1, S-H in S 380.5
Formed: C-S in O=CS 309.2, C-H in Cc1cccc(C)c1 469.8
ΔH = 780.6 - 779.0 = 1.6 kJ/mol